# Bond dissociation enthalpy by substituent (computed, gas phase, 298.15 K, ±2 kJ/mol)

substituent: molecule; product; bond dissociation enthalpy (kJ/mol)
- benzyl: c1ccc(CCCC2CC2)cc1; [CH](CCc1ccccc1)C1CC1 + [H]; 404
- 2-oxopropyl: CC(=O)CCCC1CC1; CC(=O)CC[CH]C1CC1 + [H]; 405
- H: CCC1CC1 (ethylcyclopropane); C[CH]C1CC1 + [H]; 406
- cyclobutyl: C1CC(CCC2CC2)C1; [CH](CC1CCC1)C1CC1 + [H]; 406
- ethyl: CCCCC1CC1; CCC[CH]C1CC1 + [H]; 406
- methyl: CCCC1CC1; CC[CH]C1CC1 + [H]; 407
- amino: NCCC1CC1; NC[CH]C1CC1 + [H]; 407
- fluoromethyl: FCCCC1CC1; FCC[CH]C1CC1 + [H]; 407
- 4-fluorophenyl: Fc1ccc(CCC2CC2)cc1; Fc1ccc(C[CH]C2CC2)cc1 + [H]; 408
- 2-furyl: c1coc(CCC2CC2)c1; [CH](Cc1ccco1)C1CC1 + [H]; 411

- amino: CC(=O)Oc1cocc1N; CC(=O)Oc1[c]occ1N + [H]; 503
- dimethylamino: CC(=O)Oc1cocc1N(C)C; CC(=O)Oc1[c]occ1N(C)C + [H]; 504
- methylthio: CSc1cocc1OC(C)=O; CSc1co[c]c1OC(C)=O + [H]; 505
- isopropyl: CC(=O)Oc1cocc1C(C)C; CC(=O)Oc1[c]occ1C(C)C + [H]; 505
- cyclopropyl: CC(=O)Oc1cocc1C1CC1; CC(=O)Oc1[c]occ1C1CC1 + [H]; 506
- ethyl: CCc1cocc1OC(C)=O; CCc1co[c]c1OC(C)=O + [H]; 506
- mercapto: CC(=O)Oc1cocc1S; CC(=O)Oc1[c]occ1S + [H]; 506
- fluoro: CC(=O)Oc1cocc1F; CC(=O)Oc1[c]occ1F + [H]; 507
- acetoxy: CC(=O)Oc1cocc1OC(C)=O; CC(=O)Oc1[c]occ1OC(C)=O + [H]; 507
- H: CC(=O)Oc1ccoc1; CC(=O)Oc1[c]occ1 + [H]; 507
- chloro: CC(=O)Oc1cocc1Cl; CC(=O)Oc1[c]occ1Cl + [H]; 507
- hydroxymethyl: CC(=O)Oc1cocc1CO; CC(=O)Oc1[c]occ1CO + [H]; 507
- carbamoyl: CC(=O)Oc1cocc1C(N)=O; CC(=O)Oc1[c]occ1C(N)=O + [H]; 507
- acetamido: CC(=O)Nc1cocc1OC(C)=O; CC(=O)Nc1co[c]c1OC(C)=O + [H]; 507
- ethynyl: C#Cc1cocc1OC(C)=O; C#Cc1co[c]c1OC(C)=O + [H]; 508
- trifluoromethyl: CC(=O)Oc1cocc1C(F)(F)F; CC(=O)Oc1[c]occ1C(F)(F)F + [H]; 509
- nitro: CC(=O)Oc1cocc1[N+](=O)[O-]; CC(=O)Oc1[c]occ1[N+](=O)[O-] + [H]; 509
- methoxycarbonyl: COC(=O)c1cocc1OC(C)=O; COC(=O)c1co[c]c1OC(C)=O + [H]; 510
- cyano: CC(=O)Oc1cocc1C#N; CC(=O)Oc1[c]occ1C#N + [H]; 510
- methylsulfonyl: CC(=O)Oc1cocc1S(C)(=O)=O; CC(=O)Oc1[c]occ1S(C)(=O)=O + [H]; 511

- phenyl: NC(CF)Cc1ccccc1; N[CH]CF + [CH2]c1ccccc1; 296
- ethynyl: C#CCC(N)CF; C#C[CH2] + N[CH]CF; 298
- dimethylamino: CN(C)CC(N)CF; [CH2]N(C)C + N[CH]CF; 309
- cyano: N#CCC(N)CF; [CH2]C#N + N[CH]CF; 314
- amino: NCC(N)CF; [CH2]N + N[CH]CF; 315
- acetamido: CC(=O)NCC(N)CF; [CH2]NC(C)=O + N[CH]CF; 322
- cyclopropyl: NC(CF)CC1CC1; N[CH]CF + [CH2]C1CC1; 331
- methoxy: COCC(N)CF; [CH2]OC + N[CH]CF; 331
- carbamoyl: NC(=O)CC(N)CF; [CH2]C(N)=O + N[CH]CF; 337
- hydroxy: NC(CO)CF; N[CH]CF + [CH2]O; 337
- chloro: NC(CF)CCl; N[CH]CF + [CH2]Cl; 338
- methyl: CCC(N)CF; [CH2]C + N[CH]CF; 340
- acetoxy: CC(=O)OCC(N)CF; [CH2]OC(C)=O + N[CH]CF; 341
- ethyl: CCCC(N)CF; [CH2]CC + N[CH]CF; 341
- nitro: NC(CF)C[N+](=O)[O-]; N[CH]CF + [CH2][N+](=O)[O-]; 343
- aminomethyl: NCCC(N)CF; [CH2]CN + N[CH]CF; 344
- benzyl: NC(CF)CCc1ccccc1; N[CH]CF + [CH2]Cc1ccccc1; 345
- H: CC(N)CF; [CH3] + N[CH]CF; 345
- fluoro: NC(CF)CF; N[CH]CF + [CH2]F; 350
- trifluoromethyl: NC(CF)CC(F)(F)F; N[CH]CF + [CH2]C(F)(F)F; 351